Reaction thermochemistry, computed (isolated molecules, 298.15 K, ±0.8 kcal/mol):

reaction	ΔH (kcal/mol)	ΔG (kcal/mol)	log10 K
CC(=O)CNC(=O)c1cccc(F)c1 + [H][H] → CC(O)CNC(=O)c1cccc(F)c1	-13.8	-3.7	2.7
CC(=O)CNC(=O)c1cccc(F)c1 + C#N → CC(O)(C#N)CNC(=O)c1cccc(F)c1	-12.2	0.9	-0.7
CC(=O)CNC(=O)c1cccc(F)c1 + ClCl → CC(=O)CNC(=O)c1cc(F)ccc1Cl + Cl	-25.8	-24.9	18.3
CC(=O)CNC(=O)c1cccc(F)c1 + O → CC(=O)CN + O=C(O)c1cccc(F)c1	6.7	4.7	-3.4
CC(=O)CNC(=O)c1cccc(F)c1 + NO → CC(CNC(=O)c1cccc(F)c1)=NO + O	-9.9	-8.1	5.9
CC(=O)CNC(=O)c1cccc(F)c1 + O[N+](=O)[O-] → CC(=O)CNC(=O)c1cc(F)cc([N+](=O)[O-])c1 + O	-28.5	-26.9	19.7
CC(=O)CNC(=O)c1cccc(F)c1 + CO → COC(C)(O)CNC(=O)c1cccc(F)c1	-10.3	4.5	-3.3
CC(=O)CNC(=O)c1cccc(F)c1 + O → CC(O)(O)CNC(=O)c1cccc(F)c1	-6.9	6.3	-4.6